Reaction energies (computed, gas phase, 298.15 K, ±0.8 kcal/mol)

reaction: reaction enthalpy (kcal/mol); Gibbs energy of reaction (kcal/mol)
C=CC(OC(=O)CP(C)C)C(=O)O + ClCl -> C=CC(OC(=O)CP(C)CCl)C(=O)O + Cl: -25.7; -24.7